## Conformers of CP(C)C/C=C/c1ccncc1 (computed, gas phase, atoms numbered as in the SMILES, hydrogens last, machine-learned potential, ±0.1 kcal/mol)

| conformer | shape | relative energy (kcal/mol) |
| --- | --- | --- |
| 1 | C1-P2-C4-C5 -72°; P2-C4-C5-C6 111°; C5-C6-C7-C8 -7° | 0.00 |
| 2 | C1-P2-C4-C5 -173°; P2-C4-C5-C6 114°; C5-C6-C7-C8 14° | 0.01 |
| 3 | C1-P2-C4-C5 -46°; P2-C4-C5-C6 -102°; C5-C6-C7-C8 171° | 0.16 |
| 4 | C1-P2-C4-C5 -58°; P2-C4-C5-C6 100°; C5-C6-C7-C8 170° | 0.19 |
| 5 | C1-P2-C4-C5 -68°; P2-C4-C5-C6 -108°; C5-C6-C7-C8 164° | 1.00 |